Bond strengths (calculated, isolated molecules, 298.15 K, from a machine-learned potential, ±2 kJ/mol)

**O=C(O)c1ccc2c(C3CC3)c[nH]c2c1**

bond: radicals formed; bond dissociation enthalpy (kJ/mol)
- N-H: O=C(O)c1ccc2c(c1)[N]C=C2C1CC1 + [H]; 373.5
- C-H: O=C(O)c1ccc2c([C]3CC3)c[nH]c2c1 + [H]; 408.5
- C-C: O=[C]O + [c]1ccc2c(C3CC3)c[nH]c2c1; 453.9
- O-H: [O]C(=O)c1ccc2c(C3CC3)c[nH]c2c1 + [H]; 455.1
- C-H: O=C(O)c1ccc2c(C3[CH]C3)c[nH]c2c1 + [H]; 455.6
- C-O: O=[C]c1ccc2c(C3CC3)c[nH]c2c1 + [OH]; 456.2
- C-H: O=C(O)c1c[c]c2c(C3CC3)c[nH]c2c1 + [H]; 472.5
- C-H: O=C(O)c1[c]cc2c(C3CC3)c[nH]c2c1 + [H]; 477.2
- C-H: O=C(O)c1[c]c2[nH]cc(C3CC3)c2cc1 + [H]; 479.4
- C-H: O=C(O)c1ccc2c(C3CC3)[c][nH]c2c1 + [H]; 498.9
- C-C: O=C(O)c1ccc2[c]c[nH]c2c1 + [CH]1CC1; 500.9

**O=C(O)c1ccc2c(CO)c[nH]c2c1**

- C-O: [CH2]c1c[nH]c2cc(C(=O)O)ccc12 + [OH]; 341.7
- C-H: O=C(O)c1ccc2c([CH]O)c[nH]c2c1 + [H]; 356.1
- N-H: O=C(O)c1ccc2c(c1)[N]C=C2CO + [H]; 390.2
- O-H: [O]Cc1c[nH]c2cc(C(=O)O)ccc12 + [H]; 442.2
- C-C: O=C(O)c1ccc2[c]c[nH]c2c1 + [CH2]O; 448.1
- C-C: O=[C]O + OCc1c[nH]c2c[c]ccc12; 452.7
- O-H: [O]C(=O)c1ccc2c(CO)c[nH]c2c1 + [H]; 455.9
- C-O: O=[C]c1ccc2c(CO)c[nH]c2c1 + [OH]; 457.5
- C-H: O=C(O)c1c[c]c2c(CO)c[nH]c2c1 + [H]; 477.3
- C-H: O=C(O)c1[c]cc2c(CO)c[nH]c2c1 + [H]; 477.4
- C-H: O=C(O)c1[c]c2[nH]cc(CO)c2cc1 + [H]; 480.0
- C-H: O=C(O)c1ccc2c(CO)[c][nH]c2c1 + [H]; 498.9